## Conformers, computed (gas phase, atoms numbered as in the SMILES, hydrogens last, ±0.004 eV)

### C[C@H]1CCCC[C@H]1CO

conformer: shape | relative energy (eV)
1: C6-C7-C8-O9 -180°; C7-C8-O9-H25 178°; C1 on C2 axial; C8 on C7 equatorial | 0.000
2: C6-C7-C8-O9 179°; C7-C8-O9-H25 62°; C1 on C2 axial; C8 on C7 equatorial | 0.002
3: C6-C7-C8-O9 -59°; C7-C8-O9-H25 67°; C1 on C2 equatorial; C8 on C7 axial | 0.038
4: C6-C7-C8-O9 52°; C7-C8-O9-H25 -177°; C1 on C2 axial; C8 on C7 equatorial | 0.072
5: C6-C7-C8-O9 45°; C7-C8-O9-H25 62°; C1 on C2 axial; C8 on C7 equatorial | 0.075

### C[C@H]1CCCC[C@@H]1CO

1: C6-C7-C8-O9 -68°; C7-C8-O9-H25 178°; C1 on C2 equatorial; C8 on C7 equatorial | 0.000
2: C6-C7-C8-O9 -65°; C7-C8-O9-H25 -68°; C1 on C2 equatorial; C8 on C7 equatorial | 0.008
3: C6-C7-C8-O9 57°; C7-C8-O9-H25 178°; C1 on C2 equatorial; C8 on C7 equatorial | 0.015
4: C6-C7-C8-O9 162°; C7-C8-O9-H25 -61°; C1 on C2 equatorial; C8 on C7 equatorial | 0.050
5: C6-C7-C8-O9 157°; C7-C8-O9-H25 -176°; C1 on C2 equatorial; C8 on C7 equatorial | 0.054

### C[C@H]1CCCC[C@H]1F

1: C1 on C2 axial; F8 on C7 equatorial | 0.000
2: differs in other angles | 0.178
3: differs in other angles | 0.249
4: differs in other angles | 0.274

### C[C@H]1CCCC[C@H]1N

1: C6-C7-N8-H22 -172°; C1 on C2 equatorial; N8 on C7 axial | 0.000
2: C6-C7-N8-H22 54°; C1 on C2 equatorial; N8 on C7 axial | 0.033
3: C6-C7-N8-H22 55°; C1 on C2 axial; N8 on C7 equatorial | 0.043
4: C6-C7-N8-H22 -166° | 0.243
5: C6-C7-N8-H22 55° | 0.279

### C[C@H]1CCCC[C@@H]1N

1: C6-C7-N8-H22 53°; C1 on C2 equatorial; N8 on C7 equatorial | 0.000
2: C6-C7-N8-H22 60°; C1 on C2 axial; N8 on C7 axial | 0.090
3: C6-C7-N8-H22 179°; C1 on C2 axial; N8 on C7 axial | 0.121
4: C6-C7-N8-H22 48° | 0.270
5: C6-C7-N8-H22 61° | 0.285

### C[C@H]1CCCC[C@H]1N(C)C

1: C6-C7-N8-C9 -56°; C1 on C2 axial; N8 on C7 equatorial | 0.000
2: C6-C7-N8-C9 34°; C1 on C2 axial; N8 on C7 equatorial | 0.093
3: C6-C7-N8-C9 -158°; C1 on C2 equatorial; N8 on C7 axial | 0.148
4: C6-C7-N8-C9 -78°; C1 on C2 equatorial; N8 on C7 axial | 0.158
5: C6-C7-N8-C9 83°; C1 on C2 equatorial; N8 on C7 axial | 0.252